Reaction enthalpies from bond strengths, computed (isolated molecules, 298.15 K, bond dissociation enthalpies in kJ/mol, ±2 kJ/mol)

CN(C)c1ccc(Cl)cc1 + OO (hydrogen peroxide) → CN(C)c1ccc(Cl)cc1O + O (water): ΔH -289.5 kJ/mol
  broken: C-H in CN(C)c1ccc(Cl)cc1 466.2, O-O in OO (hydrogen peroxide) 209.5
  formed: C-O in CN(C)c1ccc(Cl)cc1O 468.8, H-O in O (water) 496.4

COCC(C=O)Cc1ccccc1 + CCl (chloromethane) → COCC(C=O)Cc1ccc(C)cc1 + Cl (hydrogen chloride): ΔH -39.4 kJ/mol
  broken: C-H in COCC(C=O)Cc1ccccc1 472.4, C-Cl in CCl (chloromethane) 349.7
  formed: C-C in COCC(C=O)Cc1ccc(C)cc1 430.4, H-Cl in Cl (hydrogen chloride) 431.1